Conformers (computed, gas phase, atoms numbered as in the SMILES, hydrogens last, ±0.004 eV)

C[Si](C)(C)CC(=O)SCCCO:

conformer: shape | relative energy (eV)
- 1: C1-Si2-C5-C6 171°; Si2-C5-C6-O7 73°; C5-C6-S8-C9 176°; C6-S8-C9-C10 73°; S8-C9-C10-C11 -150°; hydrogen bond O12-H···O7 2.11 Å | 0.000
- 2: C1-Si2-C5-C6 176°; Si2-C5-C6-O7 -79°; C5-C6-S8-C9 -178°; C6-S8-C9-C10 -79°; S8-C9-C10-C11 -179° | 0.023
- 3: C1-Si2-C5-C6 67°; Si2-C5-C6-O7 -73°; C5-C6-S8-C9 -177°; C6-S8-C9-C10 -79°; S8-C9-C10-C11 -177° | 0.034
- 4: C1-Si2-C5-C6 -173°; Si2-C5-C6-O7 -74°; C5-C6-S8-C9 -171°; C6-S8-C9-C10 79°; S8-C9-C10-C11 66° | 0.047
- 5: C1-Si2-C5-C6 -66°; Si2-C5-C6-O7 -80°; C5-C6-S8-C9 -176°; C6-S8-C9-C10 95°; S8-C9-C10-C11 -69° | 0.052

C[Si](C)(C)CC(=O)SCCl:

- 1: C1-Si2-C5-C6 68°; Si2-C5-C6-O7 -76°; C5-C6-S8-C9 -170°; C6-S8-C9-Cl10 87° | 0.000
- 2: C1-Si2-C5-C6 62°; Si2-C5-C6-O7 -78°; C5-C6-S8-C9 -170°; C6-S8-C9-Cl10 86° | 0.001
- 3: C1-Si2-C5-C6 -178°; Si2-C5-C6-O7 -76°; C5-C6-S8-C9 -179°; C6-S8-C9-Cl10 -89° | 0.037
- 4: C1-Si2-C5-C6 -63°; Si2-C5-C6-O7 -78°; C5-C6-S8-C9 -176°; C6-S8-C9-Cl10 180° | 0.101

C[Si](C)(C)CC(=O)SCS:

- 1: C1-Si2-C5-C6 -56°; Si2-C5-C6-O7 -77°; C5-C6-S8-C9 -173°; C6-S8-C9-S10 74°; S8-C9-S10-H24 -75° | 0.000
- 2: C1-Si2-C5-C6 -172°; Si2-C5-C6-O7 -72°; C5-C6-S8-C9 -176°; C6-S8-C9-S10 -77°; S8-C9-S10-H24 71° | 0.023
- 3: C1-Si2-C5-C6 64°; Si2-C5-C6-O7 -74°; C5-C6-S8-C9 -176°; C6-S8-C9-S10 -77°; S8-C9-S10-H24 71° | 0.024
- 4: C1-Si2-C5-C6 63°; Si2-C5-C6-O7 -77°; C5-C6-S8-C9 -170°; C6-S8-C9-S10 77°; S8-C9-S10-H24 70° | 0.038
- 5: C1-Si2-C5-C6 66°; Si2-C5-C6-O7 -74°; C5-C6-S8-C9 -177°; C6-S8-C9-S10 -175°; S8-C9-S10-H24 67° | 0.099